Conformers, computed (isolated molecules, atoms numbered as in the SMILES, hydrogens last, ±0.4 kJ/mol)

CO[C@@H]1CCOC[C@@H]2C[C@H](NC(=O)c3ccccc3)CCC[C@@H]21

{"conformer": "1", "shape": "C1-O2-C3-C4 -158°; C9-C10-N11-C12 75°; C10-N11-C12-O13 -3°; N11-C12-C14-C15 -157°", "delta_e_kj_per_mol": 0.00}
{"conformer": "2", "shape": "C1-O2-C3-C4 -81°; C9-C10-N11-C12 158°; C10-N11-C12-O13 -5°; N11-C12-C14-C15 -160°", "delta_e_kj_per_mol": 4.48}
{"conformer": "3", "shape": "C1-O2-C3-C4 -67°; C9-C10-N11-C12 156°; C10-N11-C12-O13 -2°; N11-C12-C14-C15 -157°", "delta_e_kj_per_mol": 11.23}
{"conformer": "4", "shape": "C1-O2-C3-C4 -73°; C9-C10-N11-C12 152°; C10-N11-C12-O13 1°; N11-C12-C14-C15 -25°", "delta_e_kj_per_mol": 14.08}
{"conformer": "5", "shape": "C1-O2-C3-C4 -72°; C9-C10-N11-C12 79°; C10-N11-C12-O13 1°; N11-C12-C14-C15 -155°", "delta_e_kj_per_mol": 14.69}

O=C(OC(F)(F)F)[C@@H](O)c1ccnc2ncncc12

{"conformer": "1", "shape": "O1-C2-O3-C4 -3°; C2-O3-C4-F5 -179°; O1-C2-C8-O9 -7°; C2-C8-O9-H21 2°; C2-C8-C10-C11 -92°; hydrogen bond O9-H···O1 2.07 Å", "delta_e_kj_per_mol": 0.00}
{"conformer": "2", "shape": "O1-C2-O3-C4 -1°; C2-O3-C4-F5 62°; O1-C2-C8-O9 6°; C2-C8-O9-H21 -18°; C2-C8-C10-C11 115°; hydrogen bond O9-H···O1 2.14 Å", "delta_e_kj_per_mol": 1.51}
{"conformer": "3", "shape": "O1-C2-O3-C4 2°; C2-O3-C4-F5 180°; O1-C2-C8-O9 141°; C2-C8-O9-H21 44°; C2-C8-C10-C11 -108°", "delta_e_kj_per_mol": 9.98}